Vibrations, computed (gas phase, harmonic):

CC(C)(C)c1c(S)cncc1NC(=O)Nc1cnccn1, C14H17N5OS

Frequencies (harmonic, cm-1): 13, 32, 43, 75, 81, 84, 109, 134, 166, 180, 206, 215, 217, 237, 251, 260, 274, 323, 354, 374, 392, 403, 406, 418, 422, 451, 516, 527, 537, 558, 580, 599, 601, 624, 649, 715, 733, 755, 762, 772, 794, 850, 856, 891, 912, 930, 944, 948, 954, 961, 968, 978, 981, 1029, 1035, 1056, 1058, 1090, 1119, 1174, 1183, 1220, 1222, 1238, 1241, 1254, 1272, 1290, 1313, 1326, 1353, 1403, 1407, 1412, 1436, 1443, 1470, 1486, 1495, 1499, 1511, 1512, 1518, 1524, 1537, 1564, 1582, 1604, 1614, 1637, 1775, 2711, 3036, 3038, 3046, 3104, 3111, 3115, 3145, 3156, 3159, 3160, 3160, 3169, 3191, 3213, 3465, 3628
Zero-point energy: 189.5 kcal/mol
Entropy at 298.15 K (vibrations below 60 cm^-1 counted as 60): 602.0 J/(mol K)
Rotational constants (GHz): 0.644, 0.148, 0.138

CC(C)(C)c1c[nH]c(O[C@@H]2CC[C@@H](Br)CN2CN)n1, C13H23BrN4O

Frequencies (harmonic, cm-1): 23, 28, 42, 59, 92, 106, 112, 138, 158, 194, 211, 227, 238, 273, 279, 289, 303, 312, 334, 343, 346, 374, 410, 421, 435, 454, 481, 495, 532, 538, 568, 581, 634, 678, 708, 742, 746, 764, 816, 845, 856, 879, 898, 929, 940, 948, 956, 963, 972, 992, 1015, 1042, 1052, 1052, 1064, 1083, 1101, 1107, 1153, 1165, 1186, 1193, 1206, 1227, 1242, 1248, 1259, 1279, 1306, 1312, 1340, 1351, 1360, 1368, 1383, 1395, 1396, 1399, 1400, 1406, 1422, 1426, 1454, 1480, 1483, 1486, 1493, 1494, 1498, 1506, 1509, 1515, 1519, 1526, 1604, 1619, 1663, 2944, 3000, 3026, 3027, 3031, 3036, 3066, 3076, 3096, 3101, 3104, 3105, 3106, 3109, 3118, 3119, 3120, 3123, 3136, 3287, 3488, 3592, 3688
Zero-point energy: 228.7 kcal/mol
Entropy at 298.15 K (vibrations below 60 cm^-1 counted as 60): 598.5 J/(mol K)
Rotational constants (GHz): 0.803, 0.125, 0.117

CC(C)(C)c1c[nH]c(O[C@@H]2CC[C@H](Br)CN2CN)n1, C13H23BrN4O

Frequencies (harmonic, cm-1): 19, 24, 34, 56, 86, 93, 120, 151, 172, 179, 194, 226, 230, 267, 277, 284, 289, 298, 314, 339, 345, 348, 388, 403, 423, 430, 455, 482, 491, 518, 579, 615, 636, 680, 734, 743, 748, 763, 811, 842, 858, 870, 891, 904, 934, 948, 956, 959, 962, 990, 1004, 1042, 1053, 1056, 1066, 1094, 1099, 1109, 1147, 1165, 1177, 1185, 1195, 1215, 1243, 1248, 1259, 1280, 1313, 1324, 1335, 1345, 1365, 1379, 1382, 1390, 1392, 1394, 1398, 1401, 1424, 1425, 1442, 1482, 1483, 1484, 1493, 1495, 1498, 1506, 1508, 1513, 1516, 1526, 1606, 1618, 1652, 2992, 3027, 3027, 3032, 3055, 3057, 3057, 3086, 3101, 3102, 3104, 3105, 3109, 3110, 3118, 3120, 3120, 3122, 3123, 3288, 3518, 3615, 3683
Zero-point energy: 228.4 kcal/mol
Entropy at 298.15 K (vibrations below 60 cm^-1 counted as 60): 603.9 J/(mol K)
Rotational constants (GHz): 0.793, 0.118, 0.114

CC(C)(C)c1cc(C#CNS(=O)(=O)C2CC2)ncn1, C13H17N3O2S

Frequencies (harmonic, cm-1): 15, 22, 27, 42, 71, 87, 102, 125, 186, 220, 227, 229, 238, 257, 268, 278, 303, 319, 323, 339, 355, 371, 377, 400, 448, 457, 491, 504, 537, 546, 559, 614, 688, 712, 759, 786, 804, 804, 835, 844, 892, 897, 927, 932, 952, 959, 967, 994, 1002, 1050, 1053, 1077, 1090, 1110, 1112, 1116, 1163, 1194, 1203, 1206, 1219, 1247, 1254, 1290, 1306, 1345, 1351, 1361, 1394, 1400, 1420, 1428, 1442, 1465, 1484, 1494, 1498, 1503, 1504, 1508, 1513, 1532, 1564, 1627, 2313, 3030, 3032, 3035, 3104, 3106, 3108, 3113, 3133, 3136, 3162, 3164, 3184, 3208, 3230, 3254, 3264, 3598
Zero-point energy: 181.3 kcal/mol
Entropy at 298.15 K (vibrations below 60 cm^-1 counted as 60): 595.7 J/(mol K)
Rotational constants (GHz): 0.928, 0.129, 0.119

CC(C)(C)c1cc(C(=O)[C@@H]2C[C@@H](O)CCO2)nnn1, C13H19N3O3

Frequencies (harmonic, cm-1): 20, 32, 54, 56, 114, 118, 130, 166, 183, 217, 228, 237, 273, 279, 290, 297, 318, 322, 338, 352, 368, 388, 403, 429, 460, 481, 524, 538, 550, 598, 687, 722, 741, 767, 814, 823, 847, 865, 903, 930, 946, 953, 956, 963, 969, 977, 1003, 1027, 1039, 1053, 1055, 1066, 1091, 1106, 1132, 1136, 1152, 1200, 1218, 1238, 1247, 1253, 1264, 1281, 1308, 1312, 1359, 1361, 1377, 1388, 1389, 1397, 1404, 1407, 1426, 1434, 1442, 1468, 1484, 1485, 1497, 1498, 1508, 1512, 1514, 1531, 1552, 1620, 1773, 3016, 3018, 3027, 3032, 3034, 3037, 3045, 3056, 3100, 3107, 3108, 3110, 3110, 3118, 3122, 3134, 3137, 3231, 3831
Zero-point energy: 198.7 kcal/mol
Entropy at 298.15 K (vibrations below 60 cm^-1 counted as 60): 571.9 J/(mol K)
Rotational constants (GHz): 0.988, 0.171, 0.156

CC(C)(C)c1cc(C(=O)c2ncncc2NN)ncn1, C13H16N6O

Frequencies (harmonic, cm-1): 23, 24, 33, 66, 89, 117, 125, 137, 189, 210, 230, 240, 259, 271, 277, 303, 311, 324, 325, 340, 376, 382, 416, 453, 469, 494, 542, 546, 572, 604, 647, 662, 696, 734, 756, 784, 810, 831, 848, 888, 901, 923, 948, 952, 959, 967, 979, 988, 996, 1007, 1051, 1053, 1124, 1146, 1159, 1183, 1200, 1235, 1247, 1258, 1263, 1302, 1327, 1336, 1355, 1360, 1387, 1394, 1400, 1417, 1429, 1480, 1484, 1493, 1497, 1502, 1508, 1508, 1513, 1532, 1579, 1605, 1615, 1627, 1700, 1707, 3029, 3031, 3034, 3103, 3106, 3107, 3112, 3132, 3134, 3187, 3203, 3216, 3241, 3490, 3542, 3583
Zero-point energy: 181.9 kcal/mol
Entropy at 298.15 K (vibrations below 60 cm^-1 counted as 60): 577.9 J/(mol K)
Rotational constants (GHz): 0.687, 0.185, 0.162